Reaction enthalpies from bond strengths, calculated (gas phase, 298.15 K, bond dissociation enthalpies in kcal/mol, from a machine-learned potential, ±0.5 kcal/mol)

CC(C)OC(=O)CCC(=O)O + F -> O=C(O)CCC(=O)F + CC(C)O; broken C-O in CC(C)OC(=O)CCC(=O)O 102.7, F-H in F 136.3; formed C-F in O=C(O)CCC(=O)F 122.1, O-H in CC(C)O 106.2; ΔH 239.0 - 228.3 = 10.7 kcal/mol

CC(C)OC(=O)CCl + C -> COC(C)C + O=CCCl; broken O-C in CC(C)OC(=O)CCl 100.0, C-H in C 104.7; formed O-C in COC(C)C 83.9, C-H in O=CCCl 89.3; ΔH 204.7 - 173.2 = 31.5 kcal/mol

CC(C)OC(=O)COc1ccccc1 + OO -> O + CC(CO)OC(=O)COc1ccccc1; broken H-C in CC(C)OC(=O)COc1ccccc1 103.0, O-O in OO 50.1; formed H-O in O 118.6, C-O in CC(CO)OC(=O)COc1ccccc1 93.8; ΔH 153.1 - 212.4 = -59.3 kcal/mol